Heats of reaction, calculated (isolated molecules, 298.15 K, ±3 kJ/mol)

reaction                                                    type                                reaction enthalpy (kJ/mol)  Gibbs energy of reaction (kJ/mol)
CC(=O)NCNC(=O)NCC#N + C -> CC#N + CNC(=O)NCNC(C)=O          exchange of groups with methane     -4                          -11
CC(=O)NCNC(=O)NCC#N + C -> C#N + CCNC(=O)NCNC(C)=O          exchange of groups with methane     21                          19
CC(=O)NCNC(=O)NCC#N + ClCl -> CC(=O)NC(Cl)NC(=O)NCC#N + Cl  chlorination of a saturated carbon  -114                        -110
CC(=O)NCNC(=O)NCC#N + O -> CC(=O)NCNC(=O)O + N#CCN          hydrolysis of the C(=O)-N bond      9                           2